**Calculated geometry (isolated molecules, Å, at the energy minimum)**

CO/C(CC1CCC1)=N/CCCO, C10H19NO2

Rotational constants (GHz): 1.298, 0.398, 0.337

32
CO/C(CC1CCC1)=N/CCCO
H -0.014 -2.033 0.500
N 0.508 0.661 0.923
C -0.734 -1.259 -1.376
H 1.091 2.220 1.933
C -0.362 -0.664 -2.753
C -1.314 -2.485 -2.116
C 2.740 1.322 -0.282
H -1.149 -2.078 -4.339
H -0.999 -0.668 1.637
H -1.535 0.938 1.151
H 0.183 0.339 3.595
H 3.621 1.355 -0.913
H 2.075 2.153 -0.508
H -0.415 2.695 4.227
H -1.110 2.920 2.624
C -0.343 2.375 3.188
C 0.373 -1.484 -0.359
O 0.951 2.732 2.742
H 0.655 -0.946 -3.028
C -0.614 0.882 3.084
H -0.483 0.408 -2.896
H -2.230 -2.928 -1.730
H -2.376 -1.136 -3.474
H 1.166 -2.079 -0.810
C -1.401 -1.613 -3.389
H 3.022 1.367 0.768
H -0.557 -3.262 -2.222
H -1.552 0.657 3.599
H -1.544 -0.679 -0.930
C 0.965 -0.178 0.087
C -0.726 0.391 1.646
O 2.108 0.078 -0.579

CO/C(CC1CCC1)=N\CCCO, C10H19NO2

Rotational constants (GHz): 0.939, 0.512, 0.359

32
CO/C(CC1CCC1)=N\CCCO
H -3.211 1.345 -0.971
C 3.347 0.797 -1.270
H -0.617 -2.268 3.364
C 2.398 -0.111 0.902
H -0.755 0.578 -1.882
C -1.286 0.567 0.801
H 4.255 1.199 -1.718
C -0.931 -1.388 2.813
H 1.583 1.490 -0.998
C -2.709 -0.335 -2.280
H -2.864 0.247 -3.185
C -1.291 -0.348 -1.668
H -0.638 -1.189 -1.889
H 4.466 0.171 0.448
C 0.068 0.030 1.156
H -1.931 0.646 1.678
H -4.190 -0.081 -0.572
H 3.183 -0.201 -1.699
O 0.175 -1.040 1.988
H -1.161 -0.588 3.515
H -3.083 -1.345 -2.437
H 3.573 1.675 0.666
H 2.553 -0.169 1.982
N 1.107 0.507 0.606
C -1.949 -0.287 -0.271
O 2.294 1.673 -1.629
H -1.132 1.571 0.409
C -3.227 0.254 -0.949
C 3.519 0.673 0.237
H -2.126 -1.302 0.092
H 2.396 -1.141 0.530
H -1.815 -1.628 2.226